# Conformers (computed, isolated molecules, atoms numbered as in the SMILES, hydrogens last, ±0.4 kJ/mol)

## C#CC[C@H](C#N)CC

conformer: shape | energy above the lowest (kJ/mol)
1: C2-C3-C4-C5 -174°; C3-C4-C7-C8 -176° | 0.0
2: C2-C3-C4-C5 -178°; C3-C4-C7-C8 59° | 1.3
3: C2-C3-C4-C5 65°; C3-C4-C7-C8 -175° | 3.0
4: C2-C3-C4-C5 -63°; C3-C4-C7-C8 -178° | 3.3
5: C2-C3-C4-C5 68°; C3-C4-C7-C8 -59° | 4.5

17
C#CC[C@H](C#N)CC conformer 1, 0.0 kJ/mol
C -0.163 3.041 -1.043
C -0.002 2.275 -0.126
C 0.174 1.329 0.972
C -0.334 -0.076 0.599
C -0.270 -0.934 1.787
N -0.190 -1.607 2.725
C 0.460 -0.700 -0.552
C -0.095 -2.046 -0.989
H -0.298 3.726 -1.842
H -0.359 1.691 1.851
H 1.230 1.267 1.240
H -1.384 0.000 0.308
H 0.440 0.007 -1.381
H 1.501 -0.802 -0.239
H -1.122 -1.948 -1.339
H 0.497 -2.460 -1.802
H -0.085 -2.762 -0.167

17
C#CC[C@H](C#N)CC conformer 2, 1.3 kJ/mol
C 0.203 2.903 0.861
C 0.683 1.819 0.646
C 1.236 0.492 0.395
C 0.231 -0.619 0.753
C 0.863 -1.922 0.515
N 1.361 -2.944 0.301
C -1.095 -0.520 -0.013
C -0.937 -0.580 -1.525
H -0.208 3.865 1.049
H 2.144 0.357 0.983
H 1.522 0.405 -0.653
H 0.021 -0.555 1.822
H -1.740 -1.331 0.327
H -1.571 0.416 0.279
H -1.913 -0.610 -2.004
H -0.387 -1.471 -1.830
H -0.412 0.295 -1.907

17
C#CC[C@H](C#N)CC conformer 3, 3.0 kJ/mol
C -0.118 -1.833 -2.493
C -0.376 -1.720 -1.322
C -0.682 -1.556 0.097
C -0.536 -0.101 0.578
C -1.532 0.756 -0.077
N -2.307 1.443 -0.592
C 0.874 0.453 0.361
C 1.058 1.844 0.947
H 0.100 -1.936 -3.526
H -1.696 -1.905 0.291
H -0.005 -2.174 0.688
H -0.762 -0.085 1.646
H 1.575 -0.247 0.820
H 1.083 0.459 -0.709
H 2.064 2.211 0.754
H 0.353 2.549 0.509
H 0.904 1.839 2.027

17
C#CC[C@H](C#N)CC conformer 4, 3.3 kJ/mol
C 0.191 -0.886 -3.504
C -0.307 -0.753 -2.416
C -0.872 -0.571 -1.083
C 0.110 0.094 -0.106
C 1.288 -0.759 0.089
N 2.199 -1.445 0.279
C -0.559 0.393 1.239
C 0.364 1.097 2.220
H 0.629 -1.016 -4.462
H -1.183 -1.536 -0.679
H -1.762 0.056 -1.145
H 0.461 1.029 -0.548
H -1.436 1.010 1.036
H -0.919 -0.545 1.666
H -0.156 1.312 3.151
H 0.723 2.041 1.810
H 1.230 0.479 2.452

## C#CC[C@H](C#N)CC1CC1

1: C2-C3-C4-C5 -176°; C3-C4-C7-C8 61°; C4-C7-C8-C9 -159° | 0.0
2: C2-C3-C4-C5 -174°; C3-C4-C7-C8 -175°; C4-C7-C8-C9 152° | 0.3
3: C2-C3-C4-C5 -172°; C3-C4-C7-C8 -172°; C4-C7-C8-C9 -156° | 2.2
4: C2-C3-C4-C5 -63°; C3-C4-C7-C8 -177°; C4-C7-C8-C9 150° | 4.2
5: C2-C3-C4-C5 68°; C3-C4-C7-C8 -59°; C4-C7-C8-C9 -146° | 4.3

## C#CC[C@H](C#N)CCN

1: C2-C3-C4-C5 70°; C3-C4-C7-C8 -55°; C4-C7-C8-N9 -53°; C7-C8-N9-H18 -68° | 0.0
2: C2-C3-C4-C5 -62°; C3-C4-C7-C8 -175°; C4-C7-C8-N9 61°; C7-C8-N9-H18 77° | 1.7
3: C2-C3-C4-C5 -175°; C3-C4-C7-C8 178°; C4-C7-C8-N9 56°; C7-C8-N9-H18 158° | 2.0
4: C2-C3-C4-C5 -179°; C3-C4-C7-C8 71°; C4-C7-C8-N9 -67°; C7-C8-N9-H18 177° | 2.5
5: C2-C3-C4-C5 65°; C3-C4-C7-C8 180°; C4-C7-C8-N9 57°; C7-C8-N9-H18 156° | 2.8

19
C#CC[C@H](C#N)CCN conformer 1, 0.0 kJ/mol
C -0.387 -1.938 -2.390
C -0.846 -1.352 -1.443
C -1.375 -0.612 -0.300
C -0.729 0.775 -0.133
C -1.150 1.674 -1.213
N -1.470 2.387 -2.065
C 0.802 0.730 -0.071
C 1.320 -0.194 1.020
N 0.720 0.148 2.309
H 0.002 -2.455 -3.232
H -1.203 -1.173 0.618
H -2.453 -0.495 -0.409
H -1.105 1.188 0.803
H 1.168 1.745 0.099
H 1.193 0.404 -1.035
H 1.051 -1.224 0.786
H 2.414 -0.147 1.018
H 1.048 1.054 2.618
H 1.000 -0.515 3.019

19
C#CC[C@H](C#N)CCN conformer 2, 1.7 kJ/mol
C -1.779 -3.326 0.948
C -1.213 -2.290 1.185
C -0.524 -1.025 1.422
C -0.043 -0.360 0.123
C 0.937 -1.214 -0.558
N 1.744 -1.854 -1.084
C 0.568 1.017 0.395
C 0.949 1.755 -0.879
N -0.238 1.982 -1.701
H -2.271 -4.244 0.742
H 0.326 -1.188 2.086
H -1.200 -0.332 1.924
H -0.888 -0.237 -0.555
H 1.445 0.909 1.036
H -0.169 1.605 0.948
H 1.645 1.142 -1.453
H 1.477 2.675 -0.611
H -0.786 2.747 -1.330
H 0.022 2.238 -2.642

19
C#CC[C@H](C#N)CCN conformer 3, 2.0 kJ/mol
C 1.083 3.264 -0.289
C 0.591 2.335 -0.875
C 0.007 1.192 -1.571
C 0.108 -0.098 -0.736
C -0.381 -1.226 -1.537
N -0.782 -2.116 -2.157
C -0.659 -0.002 0.584
C -0.616 -1.286 1.398
N 0.768 -1.689 1.662
H 1.516 4.088 0.222
H 0.516 1.050 -2.524
H -1.042 1.393 -1.793
H 1.161 -0.285 -0.515
H -0.213 0.809 1.159
H -1.698 0.261 0.374
H -1.101 -1.100 2.355
H -1.196 -2.062 0.888
H 0.804 -2.300 2.465
H 1.133 -2.228 0.887

19
C#CC[C@H](C#N)CCN conformer 4, 2.5 kJ/mol
C 2.069 1.919 -1.343
C 1.015 1.760 -0.781
C -0.266 1.540 -0.115
C -0.987 0.298 -0.679
C -2.278 0.144 -0.000
N -3.285 0.010 0.553
C -0.187 -1.012 -0.604
C 0.009 -1.597 0.786
N 0.855 -0.738 1.615
H 2.999 2.077 -1.831
H -0.902 2.413 -0.258
H -0.097 1.402 0.950
H -1.204 0.490 -1.731
H -0.703 -1.754 -1.215
H 0.783 -0.831 -1.072
H -0.959 -1.691 1.281
H 0.408 -2.611 0.669
H 0.939 -1.122 2.546
H 1.790 -0.694 1.230

## C#CC[C@H](C#N)CNC(C)=O

1: C2-C3-C4-C5 63°; C3-C4-C7-N8 -176°; C4-C7-N8-C9 72°; C7-N8-C9-C10 -174° | 0.0
2: C2-C3-C4-C5 -177°; C3-C4-C7-N8 -180°; C4-C7-N8-C9 75°; C7-N8-C9-C10 -175° | 1.8
3: C2-C3-C4-C5 -63°; C3-C4-C7-N8 63°; C4-C7-N8-C9 -98°; C7-N8-C9-C10 -178° | 2.1
4: C2-C3-C4-C5 69°; C3-C4-C7-N8 -52°; C4-C7-N8-C9 -72°; C7-N8-C9-C10 -178° | 2.5
5: C2-C3-C4-C5 -62°; C3-C4-C7-N8 -177°; C4-C7-N8-C9 76°; C7-N8-C9-C10 -174° | 3.1